**Reaction enthalpies from bond strengths (calculated, isolated molecules, 298.15 K, bond dissociation enthalpies in kJ/mol, from a machine-learned potential, ±2 kJ/mol)**

NC(=O)C1CCC1Br + O -> NO + O=CC1CCC1Br; broken N-C in NC(=O)C1CCC1Br 421, O-H in O 496; formed N-O in NO 266, C-H in O=CC1CCC1Br 375; ΔH 917 - 641 = 276 kJ/mol